Enthalpies of isomers (computed, isolated molecules, 298.15 K):

**C9H17N (±1.9 kJ/mol)**

isomer,ΔH relative to the lowest isomer listed (kJ/mol)
CC(C)C=C=CCN(C)C,229.4
C=CC[C@@H]1CC[C@H]1N(C)C,203.6
CC(C)/C(=C/CN)C1CC1,176.4
CN(C)[C@@H]1CC[C@@H]2C[C@@H]2C1,158.2
C=C/C(CC(C)(C)C)=N/C,122.3
NC[C@@H]1CC[C@H]2CC[C@H]2C1,94.9
C=C(C)C(=N)CC(C)(C)C,85.5
C=C[C@H]1CC[C@H](CN)CC1,70.5
CN1CC[C@@H]2CCC[C@@H]2C1,48.4
NC[C@@H]1C[C@H]2CCC[C@@H]1C2,17.5
C1CC[C@@H]2NCCC[C@H]2C1,0.0

**C12H10N2O3 (±1.1 kJ/mol)**

isomer,ΔH relative to the lowest isomer listed (kJ/mol)
N#CC[C@@H]1C(=O)NC(=O)[C@@H]1Oc1ccccc1,2.6
N#CC[C@@H]1C(=O)NC(=O)[C@H]1Oc1ccccc1,0.0

**C11H16N4OS (±3 kJ/mol)**

isomer,ΔH relative to the lowest isomer listed (kJ/mol)
C[C@@H](C#C[C@H]1C[C@H]1N)Sc1nc(N(C)C)no1,444.9
C1CCC(/N=N/[C@@H]2CCSc3nnoc3C2)C1,351.8
CC(C)(C)n1nc(Cc2nncs2)cc1CO,177.8
NC(=O)[C@@H]1CCC[C@H](SCc2ccnnc2)N1,115.4
O=C(Nc1nnns1)[C@@]12CCCC[C@@H]1CCC2,105.8
CC(=O)N1[C@H](/N=C/c2ccsc2)NCC[C@@H]1N,90.1
O=C(N[C@@H]1CS[C@H]2CCCC[C@H]21)n1cncn1,0.0

**C7H7FO3 (±2 kJ/mol)**

isomer,ΔH relative to the lowest isomer listed (kJ/mol)
CC#CCC(=O)OC(=O)CF,157.2
C#CCC(=O)OC(=O)CCF,153.3
O=C(CF)[C@@H](O)c1ccco1,117.0
C=C/C=C(\CF)C(=O)C(=O)O,96.2
C=C/C=C(\F)C(=O)CC(=O)O,66.4
C=C/C=C(\CC(=O)O)C(=O)F,0.0

**C11H16N6O4 (±1.3 kJ/mol)**

isomer,ΔH relative to the lowest isomer listed (kJ/mol)
O=C(Nc1oncc1C(=O)O)N[C@@]12NCCC[C@H]1NCN2,7.3
O=C(Nc1oncc1C(=O)O)N[C@@]12NCCC[C@@H]1NCN2,0.0

**C10H17N3O3 (±3 kJ/mol)**

isomer,ΔH relative to the lowest isomer listed (kJ/mol)
N[C@@H](/C=N/O)[C@@H]1CC[C@@H]([N+](=O)[O-])[C@@H]2CC[C@@H]21,420.1
CCO[C@H]1CC[C@H]([C@@H](O)c2nnno2)CC1,178.2
O=C[C@@]12CC[C@@H](/C=N/O)[C@H](O)[C@H]1CNCN2,161.3
CO[C@@H]1CN(CCCc2nnco2)C[C@@H]1O,132.5
CC(C)(C)c1ncc(OCCNO)c(O)n1,110.0
CCc1nc(N(C)C)c(OC)n1C(=O)OC,50.6
C=C(C=O)[C@@]1(NC(C)=O)CC[C@@H](N)NCO1,24.7
COC[C@@H](C)NC(=O)n1ccc(CCO)n1,0.0

**C11H22BNO2S (±1.1 kJ/mol)**

isomer,ΔH relative to the lowest isomer listed (kJ/mol)
CC(C)N1C[C@@H]2CCCS[C@H]2C[C@H]1B(O)O,13.1
CC(C)N1C[C@@H]2CCCS[C@@H]2C[C@H]1B(O)O,8.6
CC(C)N1C[C@@H]2CCCS[C@@H]2C[C@@H]1B(O)O,8.5
CC(C)N1C[C@@H]2CCCS[C@H]2C[C@@H]1B(O)O,0.0

**C11H13N3S2 (±1.1 kJ/mol)**

isomer,ΔH relative to the lowest isomer listed (kJ/mol)
C#C[C@@H]1SC[C@@]2(C#C)C[C@@]3(NN)NC[C@@]23S1,32.1
C#C[C@@H]1SC[C@@]2(C#C)C[C@]3(NN)NC[C@]23S1,0.0